Computed geometry (isolated molecules, Å, at the energy minimum)

FC(F)(F)[C@]12CC[C@@H]3NCC[C@H]3[C@H]1S[C@@H](COc1cnon1)S2, C13H16F3N3O2S2

Rotational constants (GHz): 0.371, 0.138, 0.116

39
FC(F)(F)[C@]12CC[C@@H]3NCC[C@H]3[C@H]1S[C@@H](COc1cnon1)S2 C13H16F3N3O2S2
N -3.403 3.273 1.490
H 1.303 0.867 -2.300
H 2.564 -2.615 -2.844
F 1.120 -1.766 3.521
C -3.131 0.653 0.795
C -1.630 0.751 0.997
H -1.364 1.721 1.413
N 2.706 -1.879 -2.168
H -3.651 0.796 1.742
C 2.212 0.455 -1.862
C 0.352 -2.418 0.781
C -3.692 2.871 0.286
H 2.369 -0.527 -3.800
N -4.118 5.034 0.259
O -3.668 4.625 1.483
C 1.476 -2.813 -0.183
C 0.460 -0.999 1.379
C 2.863 -0.564 -2.826
H 0.261 -3.133 1.599
F 1.639 0.266 3.025
C -4.138 3.975 -0.491
S -0.754 0.482 -0.551
H -4.454 4.009 -1.517
C 1.580 -1.750 -1.254
H 2.872 1.287 -1.626
F 2.700 -1.366 2.124
H 1.107 0.991 0.828
S -1.145 -0.558 2.164
H 3.921 -0.358 -2.981
H 0.615 -1.688 -1.785
H 2.790 -0.520 -0.051
C 0.789 0.082 0.315
H -3.386 -0.313 0.368
C 1.485 -0.959 2.519
C 1.877 -0.395 -0.637
H 2.437 -2.909 0.320
H -0.594 -2.441 0.240
H 1.232 -3.785 -0.615
O -3.599 1.619 -0.158

OB(O)[C@H](CC1CCCCCC1)C[C@H]1CCO[C@H]1O, C14H27BO4

Rotational constants (GHz): 0.525, 0.205, 0.167

46
OB(O)[C@H](CC1CCCCCC1)C[C@H]1CCO[C@H]1O C14H27BO4
H 0.451 0.708 -1.543
H 0.507 2.318 2.271
H 0.702 2.598 -0.339
C 0.077 3.109 1.651
C -0.543 0.488 -1.141
O -0.349 -2.528 -3.392
H -0.303 -1.717 0.666
H -3.223 0.983 2.619
H 0.848 3.878 1.574
C 3.705 -2.456 0.177
H 1.871 -3.424 0.814
H 2.200 -1.907 1.662
H -1.518 1.128 2.970
H 2.425 -3.891 -2.533
H -2.758 1.159 0.178
C -1.131 3.718 2.363
H 0.115 0.530 0.910
O -1.647 -0.612 -3.640
H 2.208 -1.559 -2.507
C -2.003 0.796 0.884
H -2.917 3.205 1.265
H -0.891 3.815 3.424
C 2.274 -2.418 0.704
O 3.616 -2.243 -1.248
H -0.964 3.117 -0.256
H -1.291 4.734 1.994
H -1.668 -0.954 -4.537
C -0.205 2.524 0.265
B -0.905 -1.424 -2.826
C -2.291 1.416 2.251
H -3.123 3.264 2.994
C -2.438 2.938 2.210
C 2.274 -2.191 -1.621
H -1.879 -1.163 -0.977
O 1.789 -3.497 -1.929
H -0.197 -2.952 -0.557
H -2.153 -0.284 0.958
H 0.246 -3.032 -2.819
C -0.621 1.050 0.283
H -1.244 1.042 -1.770
C -0.838 -1.013 -1.295
H 4.202 -3.406 0.361
H 4.317 -1.652 0.584
H 1.746 -0.616 -0.332
C 0.010 -1.897 -0.366
C 1.518 -1.682 -0.405